Vibrations of CCO[C@@H]1CCC[C@@H](Br)Cc2c(OC)nnc(C)c21, C14H21BrN2O2, calculated (gas phase, harmonic):

Harmonic vibrations (cm^-1): 36, 45, 72, 86, 95, 99, 116, 132, 156, 174, 187, 212, 217, 224, 240, 270, 283, 290, 304, 322, 352, 378, 401, 423, 441, 447, 496, 528, 554, 584, 653, 673, 678, 736, 774, 782, 812, 826, 851, 873, 906, 918, 932, 995, 1019, 1029, 1058, 1065, 1074, 1086, 1094, 1126, 1137, 1158, 1165, 1182, 1184, 1185, 1191, 1195, 1218, 1233, 1261, 1277, 1300, 1308, 1325, 1343, 1348, 1371, 1378, 1388, 1390, 1395, 1403, 1409, 1418, 1435, 1446, 1478, 1488, 1492, 1493, 1493, 1496, 1500, 1502, 1506, 1509, 1510, 1534, 1594, 1626, 2985, 3015, 3020, 3036, 3042, 3045, 3050, 3058, 3060, 3073, 3082, 3092, 3097, 3104, 3128, 3131, 3135, 3136, 3142, 3157, 3171
Zero-point energy: 213.2 kcal/mol
Entropy at 298.15 K (vibrations below 60 cm^-1 counted as 60): 595.8 J/(mol K)
Rotational constants (GHz): 0.375, 0.206, 0.156